Bond strengths of COCCC(=O)CO, calculated (gas phase, 298.15 K, machine-learned potential, ±0.5 kcal/mol)

bond  radicals formed         bond dissociation enthalpy (kcal/mol)
C-H   COCCC(=O)[CH]O + [H]    81.0
C-C   [CH2]OC + [CH2]C(=O)CO  81.6
C-C   COCC[C]=O + [CH2]O      83.4
C-O   [CH3] + [O]CCC(=O)CO    85.0
C-O   C[O] + [CH2]CC(=O)CO    86.4
C-C   [CH2]COC + O=[C]CO      87.9
C-O   [CH2]C(=O)CCOC + [OH]   90.6
C-H   COC[CH]C(=O)CO + [H]    93.4
C-H   CO[CH]CC(=O)CO + [H]    95.1
C-H   [CH2]OCCC(=O)CO + [H]   96.8
O-H   COCCC(=O)C[O] + [H]     108.2